A relaxed molecule: calculated positions (Å); atoms in the order of the SMILES, hydrogens last

22
C8H12O2
C -0.311 1.146 -2.662
C 0.146 1.077 -1.410
C 0.314 2.290 -0.541
C 0.510 -0.206 -0.754
C -0.026 -1.531 -1.214
C -0.523 -0.928 0.071
C -0.127 -1.541 1.380
C -0.156 -0.552 2.515
O -0.579 0.572 2.465
O 0.354 -1.085 3.645
H -0.593 2.095 -3.098
H -0.409 0.264 -3.279
H 1.363 2.409 -0.258
H -0.009 3.194 -1.052
H -0.252 2.173 0.383
H 1.509 -0.224 -0.331
H -0.702 -1.540 -2.054
H 0.630 -2.386 -1.148
H -1.514 -0.496 0.040
H 0.877 -1.964 1.328
H -0.788 -2.368 1.656
H 0.285 -0.399 4.321

Bonds of each atom but hydrogen, with their lengths:
C1: C2 1.335, H11 1.082, H12 1.081
C2: C1 1.335, C3 1.502, C4 1.486
C3: C2 1.502, H13 1.093, H14 1.088, H15 1.090
C4: C2 1.486, C5 1.502, C6 1.506, H16 1.085
C5: C4 1.502, C6 1.504, H17 1.078, H18 1.080
C6: C4 1.506, C5 1.504, C7 1.499, H19 1.082
C7: C6 1.499, C8 1.506, H20 1.091, H21 1.094
C8: C7 1.506, O9 1.202, O10 1.349
O9: C8 1.202
O10: C8 1.349, H22 0.966

Double bonds: C1=C2, C8=O9

SMILES: C=C(C)[C@@H]1C[C@H]1CC(=O)O